## Electron affinities of radicals, computed (isolated molecules, 298.15 K, ±0.5 kcal/mol)

radical: anion | electron affinity (kcal/mol)
[C]#CCC=CCN(C)C: [C-]#CCC=CCN(C)C | 68.6
[C]#CCC=CCP(C)(C)=O: [C-]#CCC=CCP(C)(C)=O | 80.0